Deprotonation enthalpies, calculated (gas phase, 298.15 K, ±0.02 eV):

O=CCOC1CCSCC1NOC=O

| ion formed | atom | deprotonation enthalpy (eV) |
| --- | --- | --- |
| O=C[CH-]OC1CCSCC1NOC=O | C | 14.763 |
| O=CCOC1CCSCC1[N-]OC=O | N | 15.445 |

O=CCOc1n[nH]c(F)n1

| ion formed | atom | deprotonation enthalpy (eV) |
| --- | --- | --- |
| O=CCOc1n[n-]c(F)n1 | N | 14.173 |
| O=C[CH-]Oc1n[nH]c(F)n1 | C | 15.542 |

O=CCOc1nn[nH]n1

| ion formed | atom | deprotonation enthalpy (eV) |
| --- | --- | --- |
| O=CCOc1nn[n-]n1 | N | 14.045 |
| O=C[CH-]Oc1nn[nH]n1 | C | 15.383 |

O=CCSc1cccc(C=Nc2nnsc2COC(F)(F)F)c1

| ion formed | atom | deprotonation enthalpy (eV) |
| --- | --- | --- |
| O=C[CH-]Sc1cccc(C=Nc2nnsc2COC(F)(F)F)c1 | C | 14.607 |

O=CCc1ccccn1

| ion formed | atom | deprotonation enthalpy (eV) |
| --- | --- | --- |
| O=C[CH-]c1ccccn1 | C | 14.902 |